Proton affinities (calculated, isolated molecules, 298.15 K, ±2 kJ/mol):

CC(=O)OC1CCC(C#N)C1:

| ion formed | atom | proton affinity (kJ/mol) |
| --- | --- | --- |
| CC(=[OH+])OC1CCC(C#N)C1 | O | 841.3 |
| CC(=O)OC1CCC(C#[NH+])C1 | N | 813.3 |
| CC(=O)[OH+]C1CCC(C#N)C1 | O | 765.2 |

CC(=O)OC1CCC(C(=O)O)C1:

| ion formed | atom | proton affinity (kJ/mol) |
| --- | --- | --- |
| CC(=O)OC1CCC(C(O)=[OH+])C1 | O | 887.0 |
| CC(=[OH+])OC1CCC(C(=O)O)C1 | O | 865.8 |

CC(=O)OC1CCC(C(C)(C)C)C1:

| ion formed | atom | proton affinity (kJ/mol) |
| --- | --- | --- |
| CC(=[OH+])OC1CCC(C(C)(C)C)C1 | O | 849.1 |
| CC(=O)[OH+]C1CCC(C(C)(C)C)C1 | O | 790.6 |

CC(=O)OC1CCC(C(F)(F)F)C1:

| ion formed | atom | proton affinity (kJ/mol) |
| --- | --- | --- |
| CC(=[OH+])OC1CCC(C(F)(F)F)C1 | O | 836.1 |
| CC(=O)[OH+]C1CCC(C(F)(F)F)C1 | O | 775.7 |